# Tautomers, calculated (isolated molecules, 298.15 K, ±0.02 eV)

| tautomer A | tautomer B | ΔH (A to B) (eV) | ΔG (A to B) (eV) | B at equilibrium (%) |
| --- | --- | --- | --- | --- |
| CC(=O)OC1CCC([SiH3])C1=O | C=C(O)OC1CCC([SiH3])C1=O | 1.101 | 1.110 | <1 |
| CC(=O)OC1CCC([SiH3])C1=O | C=C(O)OC1CCC([SiH3])=C1O | 1.436 | 1.413 | <1 |
| CC(=O)OC1CCC([SiH3])C1=O | C=C(O)OC1=C(O)C([SiH3])CC1 | 1.693 | 1.658 | <1 |
| CC(=O)OC1CCC([SiH3])C1=O | CC(=O)OC1=C(O)C([SiH3])CC1 | 0.474 | 0.435 | <1 |
| O=C(C[N+](=O)[O-])c1cccc(O)c1 | O=C1C=CC=C(C(O)=C[N+](=O)[O-])C1 | 0.722 | 0.737 | <1 |
| O=C(C[N+](=O)[O-])c1cccc(O)c1 | O=C1C=CC=C(C(=O)C[N+](=O)[O-])C1 | 0.790 | 0.755 | <1 |
| O=C(C[N+](=O)[O-])c1cccc(O)c1 | [O-][N+](O)=C=C(O)c1cccc(O)c1 | 2.064 | 2.037 | <1 |
| O=C(C[N+](=O)[O-])c1cccc(O)c1 | O=[N+]([O-])C=C(O)c1cccc(O)c1 | -0.024 | 0.021 | 30 |
| COc1ccc(CN(C)C(C)=O)cc1 | C=C(O)N(C)Cc1ccc(OC)cc1 | 1.048 | 1.083 | <1 |
| NS(=O)(=O)c1cnn[nH]1 | NS(=O)(=O)c1c[nH]nn1 | -0.054 | -0.053 | 89 |
| NS(=O)(=O)c1cnn[nH]1 | NS(=O)(=O)c1cn[nH]n1 | -0.169 | -0.165 | >99 |
| CC1CC(Cc2ccccc2)OC1=O | CC1=C(O)OC(Cc2ccccc2)C1 | 1.074 | 1.041 | <1 |
| CC(=O)NCOC(=O)c1cccc(N)c1 | C=C(O)NCOC(=O)c1cccc(N)c1 | 1.062 | 1.125 | <1 |
| CC(=O)NCOC(=O)c1cccc(N)c1 | CC(O)=NCOC(=O)c1cccc(N)c1 | 0.565 | 0.617 | <1 |
| C[Si](C)(C)CC(C=O)CC#N | C[Si](C)(C)CC(=CO)CC#N | 0.231 | 0.233 | <1 |
| Sc1ccc2cc(Br)oc2c1 | S=C1C=Cc2cc(Br)oc2C1 | 0.943 | 0.956 | <1 |
| CC(C)C1CCC(=O)C(C(F)(F)F)C1 | CC(C)C1CC=C(O)C(C(F)(F)F)C1 | 0.378 | 0.379 | <1 |
| CC(C)C1CCC(=O)C(C(F)(F)F)C1 | CC(C)C1CCC(O)=C(C(F)(F)F)C1 | 0.272 | 0.272 | <1 |
| C#CCC=CC(=O)CC(N)=O | C#CC=CCC(=O)C=C(N)O | 0.094 | 0.113 | 1 |
| C#CCC=CC(=O)CC(N)=O | C#CC=CCC(=O)CC(=N)O | 0.510 | 0.532 | <1 |
| C#CCC=CC(=O)CC(N)=O | C#CCC=CC(O)=CC(N)=O | -0.070 | -0.082 | 96 |
| C#CCC=CC(=O)CC(N)=O | C#CC=CCC(=O)CC(N)=O | 0.012 | -0.003 | 52 |
| CSCC(=O)NCC#N | CSCC(O)=NCC#N | 0.520 | 0.536 | <1 |
| CSCC(=O)NCC#N | CSC=C(O)NCC#N | 0.842 | 0.848 | <1 |
| COC(=O)c1cccc(O)c1 | COC(=O)C1=CC=CC(=O)C1 | 0.792 | 0.756 | <1 |